Conformers of C=CC[Si](C)(C)[C@@H]1CC[C@@H](NO)S[C@@H]2CCCCO[C@H]12 (computed, isolated molecules, atoms numbered as in the SMILES, hydrogens last, ±0.1 kcal/mol):

| conformer | shape | ΔE (kcal/mol) |
| --- | --- | --- |
| 1 | C1-C2-C3-Si4 102°; C2-C3-Si4-C5 54°; C3-Si4-C7-C8 54°; C9-C10-N11-O12 -179°; C10-N11-O12-H39 -46° | 0.00 |
| 2 | C1-C2-C3-Si4 103°; C2-C3-Si4-C5 177°; C3-Si4-C7-C8 -72°; C9-C10-N11-O12 -159°; C10-N11-O12-H39 -98° | 0.06 |
| 3 | C1-C2-C3-Si4 102°; C2-C3-Si4-C5 -70°; C3-Si4-C7-C8 174°; C9-C10-N11-O12 -73°; C10-N11-O12-H39 124° | 0.42 |
| 4 | C1-C2-C3-Si4 -108°; C2-C3-Si4-C5 54°; C3-Si4-C7-C8 173°; C9-C10-N11-O12 -179°; C10-N11-O12-H39 -46° | 0.43 |
| 5 | C1-C2-C3-Si4 -2°; C2-C3-Si4-C5 63°; C3-Si4-C7-C8 59°; C9-C10-N11-O12 -179°; C10-N11-O12-H39 -46° | 2.66 |